# Calculated vibrations of CN([C@H]1CCS[C@@H]2CCC[C@H](N)[C@H]2CC1)[C@H]1CCCNC1, C17H33N3S (isolated molecules, harmonic)

Harmonic vibrations (cm^-1): 27, 35, 44, 57, 94, 122, 136, 149, 154, 183, 206, 220, 245, 256, 266, 292, 299, 305, 336, 337, 363, 379, 388, 408, 420, 430, 443, 446, 470, 479, 499, 518, 527, 557, 583, 679, 706, 772, 781, 784, 803, 823, 838, 850, 852, 867, 882, 896, 903, 921, 925, 937, 951, 974, 986, 1002, 1018, 1034, 1042, 1049, 1061, 1077, 1082, 1092, 1095, 1114, 1119, 1128, 1136, 1142, 1152, 1153, 1158, 1176, 1188, 1192, 1203, 1211, 1236, 1241, 1244, 1261, 1268, 1274, 1288, 1300, 1317, 1318, 1324, 1331, 1339, 1350, 1353, 1356, 1360, 1369, 1373, 1378, 1379, 1382, 1387, 1391, 1399, 1401, 1411, 1420, 1429, 1456, 1477, 1478, 1485, 1487, 1490, 1491, 1491, 1492, 1502, 1504, 1508, 1509, 1515, 1534, 1654, 2917, 2924, 2938, 2942, 2969, 3001, 3010, 3017, 3021, 3024, 3026, 3028, 3039, 3048, 3054, 3061, 3063, 3063, 3070, 3077, 3080, 3081, 3088, 3088, 3088, 3090, 3095, 3103, 3112, 3135, 3477, 3530, 3566
Zero-point energy: 1305 kJ/mol
Entropy at 298.15 K (vibrations below 60 cm^-1 counted as 60): 611.6 J/(mol K)
Rotational constants (GHz): 0.588, 0.139, 0.128